Effects of one substituent, computed (gas phase, 298.15 K, ±0.5 kcal/mol)

**Bond dissociation enthalpy**

substituent: molecule; product; bond dissociation enthalpy (kcal/mol)
dimethylamino: CC(C)CNS(=O)(=O)CN(C)C; CC(C)CN[S](=O)=O + [CH2]N(C)C; 65.1
aminomethyl: CC(C)CNS(=O)(=O)CCN; CC(C)CN[S](=O)=O + [CH2]CN; 74.6
amino: CC(C)CNS(=O)(=O)CN; CC(C)CN[S](=O)=O + [CH2]N; 68.7
mercapto: CC(C)CNS(=O)(=O)CS; CC(C)CN[S](=O)=O + [CH2]S; 67.5
cyclopropyl: CC(C)CNS(=O)(=O)CC1CC1; CC(C)CN[S](=O)=O + [CH2]C1CC1; 71.8
acetoxy: CC(=O)OCS(=O)(=O)NCC(C)C; [CH2]OC(C)=O + CC(C)CN[S](=O)=O; 69.8
formyl: CC(C)CNS(=O)(=O)CC=O; CC(C)CN[S](=O)=O + [CH2]C=O; 64.7
fluoro: CC(C)CNS(=O)(=O)CF; CC(C)CN[S](=O)=O + [CH2]F; 69.9
methoxy: COCS(=O)(=O)NCC(C)C; [CH2]OC + CC(C)CN[S](=O)=O; 68.9
chloro: CC(C)CNS(=O)(=O)CCl; CC(C)CN[S](=O)=O + [CH2]Cl; 68.2
methoxycarbonyl: COC(=O)CS(=O)(=O)NCC(C)C; [CH2]C(=O)OC + CC(C)CN[S](=O)=O; 68.6
ethyl: CCCS(=O)(=O)NCC(C)C; [CH2]CC + CC(C)CN[S](=O)=O; 74.4

ethynyl: C#CCNC(=O)OCN; C#CC[NH] + NCO[C]=O; 99.9
H: CNC(=O)OCN; C[NH] + NCO[C]=O; 100.7
carboxy: NCOC(=O)NCC(=O)O; NCO[C]=O + [NH]CC(=O)O; 98.4
methylsulfonyl: CS(=O)(=O)CNC(=O)OCN; CS(=O)(=O)C[NH] + NCO[C]=O; 103.2
fluoro: NCOC(=O)NCF; NCO[C]=O + [NH]CF; 100.9
aminomethyl: NCCNC(=O)OCN; [NH]CCN + NCO[C]=O; 100.6
acetoxy: CC(=O)OCNC(=O)OCN; CC(=O)OC[NH] + NCO[C]=O; 103.3
hydroxymethyl: NCOC(=O)NCCO; NCO[C]=O + [NH]CCO; 100.3
cyclopropyl: NCOC(=O)NCC1CC1; NCO[C]=O + [NH]CC1CC1; 100.3
acetyl: CC(=O)CNC(=O)OCN; CC(=O)C[NH] + NCO[C]=O; 102.0
chloro: NCOC(=O)NCCl; NCO[C]=O + [NH]CCl; 101.0
methoxy: COCNC(=O)OCN; COC[NH] + NCO[C]=O; 101.3

**Deprotonation enthalpy**

substituent: molecule; product; deprotonation enthalpy (kcal/mol)
methoxymethyl: COCCCCC(=O)O; COCCC[CH-]C(=O)O; 365.9
tert-butyl: CC(C)(C)CCCC(=O)O; CC(C)(C)CC[CH-]C(=O)O; 367.0
isopropyl: CC(C)CCCC(=O)O; CC(C)CC[CH-]C(=O)O; 368.5
methylsulfinyl: CS(=O)CCCC(=O)O; CS(=O)CC[CH-]C(=O)O; 357.6
nitro: O=C(O)CCC[N+](=O)[O-]; O=C(O)[CH-]CC[N+](=O)[O-]; 355.8
dimethylamino: CN(C)CCCC(=O)O; CN(C)CC[CH-]C(=O)O; 368.5
cyano: N#CCCCC(=O)O; N#CCC[CH-]C(=O)O; 357.2
methyl: CCCCC(=O)O; CCC[CH-]C(=O)O; 368.6
fluoro: O=C(O)CCCF; O=C(O)[CH-]CCF; 362.9
hydroxy: O=C(O)CCCO; O=C(O)[CH-]CCO; 358.7
ethynyl: C#CCCCC(=O)O; C#CCC[CH-]C(=O)O; 364.5
trifluoromethyl: O=C(O)CCCC(F)(F)F; O=C(O)[CH-]CCC(F)(F)F; 360.3